Calculated positions (Å), a relaxed molecule. Atoms in the order of the SMILES, hydrogens last

# FC(F)[C@@H]1CC[C@H](c2ccccc2)C1

Bonds of each atom but hydrogen, with their lengths:
F1: C2 1.365
C2: F1 1.365, F3 1.361, C4 1.504, H15 1.090
F3: C2 1.361
C4: C2 1.504, C5 1.546, C14 1.543, H16 1.089
C5: C4 1.546, C6 1.527, H17 1.089, H18 1.088
C6: C5 1.527, C7 1.531, H19 1.091, H20 1.089
C7: C6 1.531, C8 1.505, C14 1.536, H21 1.094
C8: C7 1.505, C9 1.393, C13 1.398
C9: C8 1.393, C10 1.391, H22 1.082
C10: C9 1.391, C11 1.389, H23 1.081
C11: C10 1.389, C12 1.392, H24 1.080
C12: C11 1.392, C13 1.389, H25 1.080
C13: C8 1.398, C12 1.389, H26 1.083
C14: C4 1.543, C7 1.536, H27 1.092, H28 1.088

atom,x (Å),y (Å),z (Å)
F1,-2.413,-2.000,-1.244
C2,-1.716,-2.938,-0.538
F3,-2.640,-3.771,0.014
C4,-0.886,-2.283,0.532
C5,-1.722,-1.338,1.426
C6,-1.282,0.070,1.030
C7,0.208,-0.102,0.721
C8,0.867,1.061,0.030
C9,1.973,1.691,0.597
C10,2.590,2.765,-0.037
C11,2.104,3.228,-1.253
C12,0.999,2.609,-1.830
C13,0.388,1.536,-1.194
C14,0.226,-1.409,-0.085
H15,-1.132,-3.517,-1.254
H16,-0.461,-3.095,1.121
H17,-1.480,-1.522,2.472
H18,-2.791,-1.501,1.306
H19,-1.806,0.386,0.127
H20,-1.466,0.813,1.805
H21,0.729,-0.275,1.667
H22,2.355,1.336,1.545
H23,3.448,3.238,0.420
H24,2.580,4.062,-1.747
H25,0.613,2.963,-2.775
H26,-0.471,1.065,-1.656
H27,-0.013,-1.182,-1.126
H28,1.200,-1.893,-0.072